# Reaction enthalpies from bond strengths (calculated, gas phase, 298.15 K, bond dissociation enthalpies in kcal/mol, ±0.5 kcal/mol)

CC(=O)OC(N)CCN + methane (C) → methylamine (CN) + CC(=O)OCCCN: ΔH 14.3 kcal/mol
  broken: N-C in CC(=O)OC(N)CCN 91.8, C-H in methane (C) 104.7
  formed: N-C in methylamine (CN) 84.2, C-H in CC(=O)OCCCN 98.0

N#CCS(=O)(=O)NCCO + hydrogen ([H][H]) → water (O) + CCNS(=O)(=O)CC#N: ΔH -20.2 kcal/mol
  broken: O-C in N#CCS(=O)(=O)NCCO 96.7, H-H in hydrogen ([H][H]) 104.1
  formed: O-H in water (O) 118.6, C-H in CCNS(=O)(=O)CC#N 102.4